Tautomers, calculated (gas phase, 298.15 K, ±1.5 kJ/mol)

tautomer A: tautomer B | ΔH (A to B) (kJ/mol) | ΔG (A to B) (kJ/mol)
- C=CC=C(C)O: C=CCC(C)=O | -22.6 | -25.3
- C=CC=C(C)O: CC=CC(C)=O | -42.2 | -43.7
- C=CC=C(C)O: C=C(O)C=CC | 2.1 | 2.9
- C=CC=C(C)O: C=CCC(=C)O | 24.1 | 24.4
- CCC1CC(=O)N(N)C1: CCC1C=C(O)N(N)C1 | 100.3 | 103.4
- O=C(S)Cc1ccco1: OC(=S)Cc1ccco1 | 23.3 | 24.8
- CC(C)c1csc(S)n1: CC(C)c1csc(=S)[nH]1 | -11.0 | -7.9
- O=CC1NC1F: OC=C1NC1F | 89.5 | 87.6
- NC(Br)C(=O)NCS: NC(Br)=C(O)NCS | 96.9 | 97.1
- NC(Br)C(=O)NCS: NC(Br)C(O)=NCS | 59.8 | 61.0
- NC(Br)C(=O)NCS: N=C(Br)C(O)NCS | 96.9 | 97.5
- ON=CCNC1CCC1: O=NCCNC1CCC1 | 62.6 | 61.1
- COCSCC(N)=O: COCSC=C(N)O | 74.7 | 74.2
- COCSCC(N)=O: COCSCC(=N)O | 51.9 | 51.3